**Enthalpies of isomers, computed (gas phase, 298.15 K, ±0.9 kJ/mol)**

C9H14N2S:

isomer: relative enthalpy (kJ/mol)
C[C@H]1SC[C@H]2CCCN(C#N)[C@@H]21: 0.0
C[C@H]1SC[C@@H]2CCCN(C#N)[C@H]21: 2.6
C[C@H]1SC[C@@H]2CCCN(C#N)[C@@H]21: 2.7
C[C@H]1SC[C@H]2CCCN(C#N)[C@H]21: 16.4

C10H15N3O2S:

O=C(O)[C@H]1CCCC[C@@H](Sc2ncn[nH]2)C1: 0.0
O=C(O)[C@H]1CCCC[C@H](Sc2ncn[nH]2)C1: 0.9

C7H13FO:

CO[C@H]1CCCC[C@@H]1F: 0.0
CO[C@H]1CCCC[C@H]1F: 1.9

C11H14N2S:

c1cncc(C[C@H]2N[C@@H]3SCC[C@H]23)c1: 0.0
c1cncc(C[C@H]2N[C@H]3SCC[C@@H]23)c1: 15.1
c1cncc(C[C@H]2N[C@H]3SCC[C@H]23)c1: 104.3

C9H13NO2:

CC/C(=N\Cc1ccco1)OC: 0.0
CC/C(=N/Cc1ccco1)OC: 13.8

C6H7F2NO2:

O=[N+]([O-])/C=C(\C(F)F)C1CC1: 0.0
O=[N+]([O-])/C=C(/C(F)F)C1CC1: 1.9